Bond lengths and angles of O=C(O)C[C@@H]1CC[C@@H]1c1ccncc1 (computed, isolated molecules, atoms numbered as in the SMILES, hydrogens last):

bond: length (Å)
O1=C2: 1.204
C2-O3: 1.347
C2-C4: 1.503
C4-C5: 1.510
C5-C6: 1.542
C6-C7: 1.543
C7-C8: 1.548
C8-C9: 1.500
C9:C10: 1.395
C10:C11: 1.388
C11:N12: 1.336
N12:C13: 1.334
C13:C14: 1.390
C8-C5: 1.569
C14:C9: 1.394
O3-H15: 0.965
C4-H16: 1.093
C4-H17: 1.092
C5-H18: 1.089
C6-H19: 1.090
C6-H20: 1.088
C7-H21: 1.088
C7-H22: 1.088
C8-H23: 1.088
C10-H24: 1.082
C11-H25: 1.083
C13-H26: 1.083
C14-H27: 1.081

angle: value (degrees)
O1-C2-O3: 122.5
O1-C2-C4: 125.7
O3-C2-C4: 111.8
C2-C4-C5: 112.6
C4-C5-C6: 118.2
C4-C5-C8: 119.9
C6-C5-C8: 88.8
C5-C6-C7: 88.5
C6-C7-C8: 89.5
C7-C8-C9: 116.2
C7-C8-C5: 87.4
C9-C8-C5: 113.8
C8-C9-C10: 119.7
C8-C9-C14: 123.7